Computed positions (pm), relaxed molecules. Atoms in the order of the SMILES, hydrogens last

# CC(=O)N[C@H]1C=C[C@@H](CCl)C=C1

atom,x (pm),y (pm),z (pm)
C1,-23.9,-102.5,-359.9
C2,-65.3,8.2,-266.2
O3,-98.9,118.2,-306.5
N4,-62.7,-23.5,-133.8
C5,-83.2,78.0,-30.8
C6,-151.0,14.4,86.6
C7,-91.6,-2.6,204.6
C8,48.8,40.7,233.0
C9,138.3,-79.2,264.7
Cl10,153.3,-191.3,126.1
C11,107.1,124.5,123.3
C12,47.5,142.2,5.5
H13,74.9,-79.1,-399.5
H14,-93.6,-105.1,-443.2
H15,-20.7,-199.9,-311.5
H16,-17.3,-108.6,-104.7
H17,-148.6,152.1,-76.8
H18,-252.0,-21.1,70.7
H19,-144.8,-52.0,285.1
H20,49.1,99.6,325.6
H21,239.2,-47.2,289.3
H22,97.8,-137.6,346.9
H23,203.5,170.0,142.4
H24,94.3,202.0,-71.6

Bonds of each atom but hydrogen, with their lengths:
C1: C2 150.8, H13 109.0, H14 108.6, H15 108.8
C2: C1 150.8, O3 121.9, N4 136.2
O3: C2 121.9
N4: C2 136.2, C5 146.1, H16 100.7
C5: N4 146.1, C6 149.7, C12 150.1, H17 109.0
C6: C5 149.7, C7 133.2, H18 108.2
C7: C6 133.2, C8 149.6, H19 108.4
C8: C7 149.6, C9 152.9, C11 149.9, H20 109.7
C9: C8 152.9, Cl10 178.9, H21 108.7, H22 108.7
Cl10: C9 178.9
C11: C8 149.9, C12 133.2, H23 108.3
C12: C5 150.1, C11 133.2, H24 108.2

Angles: C1–C2–O3 122°, C1–C2–N4 115°, O3–C2–N4 122°, C2–N4–C5 121°, N4–C5–C6 109°, N4–C5–C12 110°, C6–C5–C12 113°, C5–C6–C7 123°, C6–C7–C8 123°, C7–C8–C9 111°, C7–C8–C11 113°, C9–C8–C11 111°, C8–C9–Cl10 112°, C8–C11–C12 123°, C5–C12–C11 123°

C8 [C@@H]: H20, C9, C11 clockwise seen from C7

# C=C(CO/C=C/c1ccc(C)cc1)c1ccco1

atom,x (pm),y (pm),z (pm)
C1,-156.5,-400.8,194.8
C2,-74.8,-295.6,208.9
C3,-49.3,-202.3,94.6
O4,-97.2,-73.0,129.2
C5,-76.6,24.2,37.3
C6,-17.1,12.0,-82.1
C7,1.1,123.1,-176.2
C8,-6.1,257.7,-138.7
C9,9.5,358.7,-232.6
C10,34.1,329.9,-367.0
C11,47.6,439.9,-468.4
C12,43.8,196.0,-403.9
C13,27.6,94.6,-310.4
C14,-3.0,-267.9,331.9
C15,82.5,-167.9,367.8
C16,123.3,-195.8,501.9
C17,59.3,-309.9,537.3
O18,-18.1,-355.4,435.4
H19,-207.5,-418.2,101.3
H20,-172.9,-470.2,275.8
H21,-100.6,-238.0,5.2
H22,58.0,-196.1,73.3
H23,-116.7,118.1,72.7
H24,17.7,-84.6,-115.9
H25,-22.1,284.4,-35.1
H26,3.7,462.0,-200.6
H27,-49.8,467.0,-509.3
H28,90.8,529.4,-423.9
H29,110.9,409.1,-551.4
H30,64.1,170.6,-507.1
H31,35.1,-8.7,-341.8
H32,110.7,-84.1,306.6
H33,190.4,-138.8,563.5
H34,58.2,-369.1,627.1

Bonds of each atom but hydrogen, with their lengths:
C1: C2 133.9, H19 107.9, H20 107.9
C2: C1 133.9, C3 149.7, C14 145.1
C3: C2 149.7, O4 142.2, H21 109.1, H22 109.6
O4: C3 142.2, C5 135.3
C5: O4 135.3, C6 134.0, H23 108.1
C6: C5 134.0, C7 146.7, H24 108.1
C7: C6 146.7, C8 139.9, C13 139.7
C8: C7 139.9, C9 138.8, H25 108.2
C9: C8 138.8, C10 139.6, H26 108.3
C10: C9 139.6, C11 150.2, C12 139.2
C11: C10 150.2, H27 109.1, H28 108.9, H29 108.8
C12: C10 139.2, C13 138.9, H30 108.2
C13: C7 139.7, C12 138.9, H31 108.2
C14: C2 145.1, C15 136.4, O18 136.4
C15: C14 136.4, C16 142.9, H32 107.5
C16: C15 142.9, C17 135.5, H33 107.5
C17: C16 135.5, O18 135.8, H34 107.6
O18: C14 136.4, C17 135.8

Angles: C1–C2–C3 121°, C1–C2–C14 123°, C3–C2–C14 116°, C2–C3–O4 109°, C3–O4–C5 116°, O4–C5–C6 127°, C5–C6–C7 124°, C6–C7–C8 123°, C6–C7–C13 119°, C8–C7–C13 118°, C7–C8–C9 121°, C8–C9–C10 121°, C9–C10–C11 121°, C9–C10–C12 118°, C11–C10–C12 121°, C10–C12–C13 121°, C7–C13–C12 121°, C2–C14–C15 132°, C2–C14–O18 118°, C15–C14–O18 110°, C14–C15–C16 106°, C15–C16–C17 106°, C16–C17–O18 111°, C14–O18–C17 107°

C5=C6 E: O4 and C7 on opposite sides